## Computed tautomeric equilibria (isolated molecules, 298.15 K, ±1.5 kJ/mol)

tautomer A: tautomer B | ΔH (A to B) (kJ/mol) | ΔG (A to B) (kJ/mol) | B at equilibrium (%)
- C#CCCC(S)=CC: C#CCCC(=S)CC | 1.0 | 4.7 | 13
- C#CCC=C(S)CC: C#CCCC(=S)CC | -4.5 | -1.8 | 68
- C=C(C)C(=C)S: C=C(C)C(C)=S | -20.7 | -18.5 | >99
- C=C(C)C=C([SiH3])S: C=C(C)CC([SiH3])=S | 19.8 | 20.3 | <1